Conformers, calculated (gas phase, atoms numbered as in the SMILES, hydrogens last, machine-learned potential, ±0.4 kJ/mol)

CS(=O)(=O)/C(=N\O)c1ncon1

conformer	shape	ΔE (kJ/mol)
1	C1-S2-C5-N6 104°; C5-N6-O7-H16 5°; S2-C5-C8-N9 45°; hydrogen bond O7-H···O4 1.73 Å	0.00
2	C1-S2-C5-N6 -111°; C5-N6-O7-H16 -3°; S2-C5-C8-N9 146°; hydrogen bond O7-H···O3 1.70 Å	0.95
3	C1-S2-C5-N6 -67°; C5-N6-O7-H16 -178°; S2-C5-C8-N9 -69°	7.48
4	C1-S2-C5-N6 -60°; C5-N6-O7-H16 -178°; S2-C5-C8-N9 66°	8.40

CS(=O)(=O)/C(=N/O)n1ncc(C#N)n1

conformer	shape	ΔE (kJ/mol)
1	C1-S2-C5-N6 0°; C5-N6-O7-H18 0°; S2-C5-N8-N9 0°; hydrogen bond O7-H···N14 1.80 Å	0.00
2	C1-S2-C5-N6 0°; C5-N6-O7-H18 0°; S2-C5-N8-N9 -180°; hydrogen bond O7-H···N9 1.79 Å	0.31
3	C1-S2-C5-N6 -110°; C5-N6-O7-H18 10°; S2-C5-N8-N9 153°; hydrogen bond O7-H···N9 1.82 Å	5.98
4	C1-S2-C5-N6 -109°; C5-N6-O7-H18 11°; S2-C5-N8-N9 -30°; hydrogen bond O7-H···N14 1.83 Å	7.28
5	C1-S2-C5-N6 0°; C5-N6-O7-H18 180°; S2-C5-N8-N9 -1°	10.90

CS(=O)(=O)/C(=N\O)n1ncc(C#N)n1

conformer	shape	ΔE (kJ/mol)
1	C1-S2-C5-N6 103°; C5-N6-O7-H18 5°; S2-C5-N8-N9 -124°; hydrogen bond O7-H···O3 1.74 Å	0.00
2	C1-S2-C5-N6 -102°; C5-N6-O7-H18 -5°; S2-C5-N8-N9 -54°; hydrogen bond O7-H···O3 1.74 Å	1.44
3	C1-S2-C5-N6 65°; C5-N6-O7-H18 178°; S2-C5-N8-N9 -84°	6.44

CS(=O)(=O)/C(=N\c1cc(O)ncn1)[C@H]1CCN(CO)C1

conformer	shape	ΔE (kJ/mol)
1	C1-S2-C5-N6 -88°; C5-N6-C7-C8 -117°; C8-C9-O10-H25 -180°; S2-C5-C14-C15 -54°; C16-N17-C18-O19 50°; hydrogen bond O19-H···O3 1.96 Å	0.00
2	C1-S2-C5-N6 -85°; C5-N6-C7-C8 -114°; C8-C9-O10-H25 -180°; S2-C5-C14-C15 168°; C16-N17-C18-O19 -58°	7.04
3	C1-S2-C5-N6 -89°; C5-N6-C7-C8 -116°; C8-C9-O10-H25 180°; S2-C5-C14-C15 82°; C16-N17-C18-O19 -63°	8.19
4	C1-S2-C5-N6 -85°; C5-N6-C7-C8 -113°; C8-C9-O10-H25 180°; S2-C5-C14-C15 167°; C16-N17-C18-O19 -60°	8.26
5	C1-S2-C5-N6 -85°; C5-N6-C7-C8 -115°; C8-C9-O10-H25 -180°; S2-C5-C14-C15 -47°; C16-N17-C18-O19 -59°	12.86

CS(=O)(=O)/C(=N\c1ncnc(CCO)n1)n1nnc([N+](=O)[O-])n1

conformer	shape	ΔE (kJ/mol)
1	C1-S2-C5-N6 100°; C5-N6-C7-N8 118°; N10-C11-C12-C13 -80°; C11-C12-C13-O14 -63°; C12-C13-O14-H32 77°; hydrogen bond O14-H···O3 2.10 Å	0.00
2	C1-S2-C5-N6 -100°; C5-N6-C7-N8 74°; N10-C11-C12-C13 -164°; C11-C12-C13-O14 -69°; C12-C13-O14-H32 67°; hydrogen bond O14-H···N15 2.17 Å	5.36
3	C1-S2-C5-N6 -99°; C5-N6-C7-N8 -113°; N10-C11-C12-C13 -21°; C11-C12-C13-O14 69°; C12-C13-O14-H32 -64°; hydrogen bond O14-H···N10 2.14 Å	5.85
4	C1-S2-C5-N6 100°; C5-N6-C7-N8 -74°; N10-C11-C12-C13 167°; C11-C12-C13-O14 69°; C12-C13-O14-H32 -68°; hydrogen bond O14-H···N15 2.19 Å	7.59
5	C1-S2-C5-N6 100°; C5-N6-C7-N8 -72°; N10-C11-C12-C13 20°; C11-C12-C13-O14 -68°; C12-C13-O14-H32 63°; hydrogen bond O14-H···N10 2.12 Å	7.65

CS(=O)(=O)C(=O)[C@H]1C[C@H]2NC[C@H](C=O)C[C@@H]2CS1

conformer	shape	ΔE (kJ/mol)
1	C1-S2-C5-O6 2°; S2-C5-C7-C8 87°; C11-C12-C13-O14 -125°; C5 on C7 equatorial; N10 on C9 equatorial; C15 on C16 equatorial; C8 on C9 equatorial; C13 on C12 equatorial; C17 on C16 equatorial	0.00
2	C1-S2-C5-O6 0°; S2-C5-C7-C8 91°; C11-C12-C13-O14 -1°; C5 on C7 equatorial; N10 on C9 equatorial; C15 on C16 equatorial; C8 on C9 equatorial; C13 on C12 equatorial; C17 on C16 equatorial	6.28
3	C1-S2-C5-O6 -8°; S2-C5-C7-C8 -80°; C11-C12-C13-O14 1°; C5 on C7 equatorial; N10 on C9 equatorial; C15 on C16 equatorial; C8 on C9 equatorial; C13 on C12 equatorial; C17 on C16 equatorial	11.49
4	C1-S2-C5-O6 12°; S2-C5-C7-C8 -29°; C11-C12-C13-O14 -2°; C5 on C7 equatorial; N10 on C9 equatorial; C15 on C16 equatorial; C8 on C9 equatorial; C13 on C12 equatorial; C17 on C16 equatorial	14.27